**Enthalpies of homolysis (calculated, gas phase, 298.15 K, some bonds left out, ±0.4 kcal/mol)**

**CC(C)(C)CC=NO**

{"bond": "C-C", "radicals_formed": "[CH3] + C[C](C)CC=NO", "enthalpy_of_homolysis_kcal_per_mol": 87.5}
{"bond": "C-C", "radicals_formed": "C[C](C)C + [CH2]C=NO", "enthalpy_of_homolysis_kcal_per_mol": 72.5}
{"bond": "C-C", "radicals_formed": "[CH2]C(C)(C)C + [CH]=NO", "enthalpy_of_homolysis_kcal_per_mol": 97.5}
{"bond": "N-O", "radicals_formed": "CC(C)(C)CC=[N] + [OH]", "enthalpy_of_homolysis_kcal_per_mol": 61.6}
{"bond": "C-H", "radicals_formed": "[CH2]C(C)(C)CC=NO + [H]", "enthalpy_of_homolysis_kcal_per_mol": 102.6}
{"bond": "C-H", "radicals_formed": "CC(C)(C)[CH]C=NO + [H]", "enthalpy_of_homolysis_kcal_per_mol": 85.8}
{"bond": "C-H", "radicals_formed": "CC(C)(C)C[C]=NO + [H]", "enthalpy_of_homolysis_kcal_per_mol": 103.4}
{"bond": "O-H", "radicals_formed": "CC(C)(C)CC=N[O] + [H]", "enthalpy_of_homolysis_kcal_per_mol": 83.7}

**CC(C)=NO**

{"bond": "C-C", "radicals_formed": "[CH3] + C[C]=NO", "enthalpy_of_homolysis_kcal_per_mol": 97.1}
{"bond": "N-O", "radicals_formed": "CC(C)=[N] + [OH]", "enthalpy_of_homolysis_kcal_per_mol": 61.9}
{"bond": "C-H", "radicals_formed": "[CH2]C(C)=NO + [H]", "enthalpy_of_homolysis_kcal_per_mol": 88.8}

**CC(C)C(CCO)=NO**

{"bond": "C-C", "radicals_formed": "[CH3] + C[CH]C(CCO)=NO", "enthalpy_of_homolysis_kcal_per_mol": 76.2}
{"bond": "C-C", "radicals_formed": "C[CH]C + OCC[C]=NO", "enthalpy_of_homolysis_kcal_per_mol": 93.6}
{"bond": "C-C", "radicals_formed": "CC(C)[C]=NO + [CH2]CO", "enthalpy_of_homolysis_kcal_per_mol": 97.3}
{"bond": "C-C", "radicals_formed": "[CH2]C(=NO)C(C)C + [CH2]O", "enthalpy_of_homolysis_kcal_per_mol": 75.5}
{"bond": "C-O", "radicals_formed": "[CH2]CC(=NO)C(C)C + [OH]", "enthalpy_of_homolysis_kcal_per_mol": 95.8}
{"bond": "N-O", "radicals_formed": "CC(C)C(=[N])CCO + [OH]", "enthalpy_of_homolysis_kcal_per_mol": 61.2}
{"bond": "C-H", "radicals_formed": "[CH2]C(C)C(CCO)=NO + [H]", "enthalpy_of_homolysis_kcal_per_mol": 102.5}
{"bond": "C-H", "radicals_formed": "CC(C)C([CH]CO)=NO + [H]", "enthalpy_of_homolysis_kcal_per_mol": 88.7}
{"bond": "C-H", "radicals_formed": "CC(C)C(C[CH]O)=NO + [H]", "enthalpy_of_homolysis_kcal_per_mol": 93.6}
{"bond": "O-H", "radicals_formed": "CC(C)C(CC[O])=NO + [H]", "enthalpy_of_homolysis_kcal_per_mol": 106.1}
{"bond": "O-H", "radicals_formed": "CC(C)C(CCO)=N[O] + [H]", "enthalpy_of_homolysis_kcal_per_mol": 85.4}

**CC(CCO)=NO**

{"bond": "C-C", "radicals_formed": "[CH3] + OCC[C]=NO", "enthalpy_of_homolysis_kcal_per_mol": 97.3}
{"bond": "C-C", "radicals_formed": "C[C]=NO + [CH2]CO", "enthalpy_of_homolysis_kcal_per_mol": 98.5}
{"bond": "C-C", "radicals_formed": "[CH2]C(C)=NO + [CH2]O", "enthalpy_of_homolysis_kcal_per_mol": 75.3}
{"bond": "C-O", "radicals_formed": "[CH2]CC(C)=NO + [OH]", "enthalpy_of_homolysis_kcal_per_mol": 96.8}
{"bond": "N-O", "radicals_formed": "CC(=[N])CCO + [OH]", "enthalpy_of_homolysis_kcal_per_mol": 62.2}
{"bond": "C-H", "radicals_formed": "[CH2]C(CCO)=NO + [H]", "enthalpy_of_homolysis_kcal_per_mol": 90.7}
{"bond": "C-H", "radicals_formed": "CC([CH]CO)=NO + [H]", "enthalpy_of_homolysis_kcal_per_mol": 88.5}
{"bond": "C-H", "radicals_formed": "CC(C[CH]O)=NO + [H]", "enthalpy_of_homolysis_kcal_per_mol": 94.4}
{"bond": "O-H", "radicals_formed": "CC(CC[O])=NO + [H]", "enthalpy_of_homolysis_kcal_per_mol": 106.7}
{"bond": "O-H", "radicals_formed": "CC(CCO)=N[O] + [H]", "enthalpy_of_homolysis_kcal_per_mol": 86.8}